Computed positions (Å) and forces (eV/Å, ±0.009), distorted molecules. Atoms in the order of the SMILES, hydrogens last

C=CO[C@@H](/C=C/c1ccc(N)cc1)[N+](=O)[O-]

Energy above the relaxed shape: 9.599 eV

| atom | x (Å) | y (Å) | z (Å) | Fx (eV/Å) | Fy (eV/Å) | Fz (eV/Å) |
| --- | --- | --- | --- | --- | --- | --- |
| C1 | -2.254 | 1.357 | 4.443 | 6.157 | 12.133 | 12.448 |
| C2 | -2.708 | 0.557 | 3.745 | -8.407 | -11.400 | -9.456 |
| O3 | -2.345 | 0.259 | 2.484 | -2.182 | -1.230 | -1.247 |
| C4 | -1.335 | 0.960 | 1.928 | 0.058 | -1.845 | -0.611 |
| C5 | -0.973 | 0.292 | 0.640 | 3.979 | 0.459 | -1.117 |
| C6 | 0.396 | 0.067 | 0.358 | -1.143 | -1.486 | 0.166 |
| C7 | 0.850 | -0.632 | -0.893 | -1.827 | 2.152 | -0.216 |
| C8 | 0.088 | -0.684 | -2.085 | 1.038 | -0.849 | 2.529 |
| C9 | 0.730 | -1.201 | -3.166 | -6.820 | -0.082 | -4.445 |
| C10 | 1.962 | -1.588 | -3.349 | 10.676 | -1.081 | 1.962 |
| N11 | 2.702 | -2.042 | -4.508 | -25.577 | -0.996 | 2.045 |
| C12 | 2.942 | -1.444 | -2.216 | -31.679 | 8.475 | 2.609 |
| C13 | 2.165 | -0.929 | -1.018 | 7.710 | -1.231 | -0.294 |
| N14 | -1.676 | 2.430 | 1.752 | 6.968 | -3.310 | 1.973 |
| O15 | -0.699 | 3.139 | 1.954 | -0.348 | 1.291 | 0.168 |
| O16 | -2.676 | 2.626 | 1.259 | -6.306 | 2.456 | -2.597 |
| H17 | -2.753 | 1.512 | 5.439 | 0.616 | -0.210 | -1.096 |
| H18 | -1.392 | 2.027 | 4.347 | -0.348 | -0.507 | -0.460 |
| H19 | -3.668 | -0.013 | 3.943 | 1.459 | 0.612 | 0.017 |
| H20 | -0.558 | 0.733 | 2.583 | 2.166 | 1.292 | 0.959 |
| H21 | -1.648 | 0.104 | -0.200 | -0.224 | 0.196 | 0.755 |
| H22 | 1.339 | 0.094 | 1.007 | -2.056 | 0.674 | -0.088 |
| H23 | -0.973 | -0.526 | -2.058 | -0.140 | 0.259 | -0.356 |
| H24 | -0.062 | -1.361 | -4.034 | 1.997 | 0.316 | 1.217 |
| H25 | 2.027 | -1.792 | -5.293 | 2.122 | -0.903 | 0.731 |
| H26 | 3.477 | -1.976 | -4.658 | 19.771 | 2.274 | -3.011 |
| H27 | 3.696 | -1.668 | -2.270 | 24.750 | -7.006 | -1.290 |
| H28 | 2.982 | -0.706 | -0.170 | -2.411 | -0.454 | -1.291 |

Bond to hydrogen, length, relaxed length, force on H away from its neighbour:
C1–H17 1.125 1.078 -1.273
C1–H18 1.096 1.079 -0.543
C2–H19 1.134 1.078 -1.540
C4–H20 1.041 1.089 1.938
C5–H21 1.094 1.083 -0.475
C6–H22 1.145 1.086 -1.727
C8–H23 1.073 1.081 0.168
C9–H24 1.186 1.082 -2.267
N11–H25 1.065 1.005 -2.096
N11–H26 0.792 1.006 20.103
C12–H27 0.788 1.081 25.748
C13–H28 1.198 1.083 -2.642

C=C(CO/C=C\CCl)OC(C)=O

Energy above the relaxed shape: 11.663 eV

| atom | x (Å) | y (Å) | z (Å) | Fx (eV/Å) | Fy (eV/Å) | Fz (eV/Å) |
| --- | --- | --- | --- | --- | --- | --- |
| C1 | 1.792 | -1.370 | 2.255 | 1.898 | -3.002 | -0.670 |
| C2 | 0.892 | -0.669 | 1.479 | 13.404 | 4.869 | 12.541 |
| C3 | 1.167 | 0.795 | 1.626 | -19.258 | -7.330 | -5.415 |
| O4 | 0.965 | 1.415 | 0.524 | 0.825 | 4.190 | -10.404 |
| C5 | -0.311 | 1.730 | -0.380 | 1.330 | -0.850 | 18.276 |
| C6 | -0.421 | 1.656 | -1.553 | -2.792 | 2.016 | -12.403 |
| C7 | 0.681 | 1.335 | -2.526 | -5.925 | 3.351 | -4.421 |
| Cl8 | 0.036 | 0.034 | -3.500 | -0.421 | -2.036 | -0.831 |
| O9 | 0.229 | -1.321 | 0.775 | -5.165 | -6.471 | -10.221 |
| C10 | -1.009 | -1.143 | 0.615 | -10.820 | 0.678 | 2.936 |
| C11 | -1.965 | -1.799 | -0.663 | 4.088 | -3.477 | 6.368 |
| O12 | -1.736 | -0.705 | 1.600 | 3.182 | -0.919 | -3.663 |
| H13 | 2.677 | -0.976 | 2.849 | -1.668 | 0.007 | -0.871 |
| H14 | 1.972 | -2.582 | 2.041 | -1.016 | 3.209 | 0.759 |
| H15 | 1.743 | 1.226 | 2.095 | 11.062 | 6.190 | 8.901 |
| H16 | -0.062 | 1.208 | 2.095 | 2.515 | -1.137 | 0.916 |
| H17 | -1.035 | 1.856 | 0.520 | 0.668 | 0.223 | -2.074 |
| H18 | -1.644 | 2.219 | -1.938 | 4.102 | -2.147 | 0.815 |
| H19 | 1.590 | 1.077 | -2.273 | 4.317 | -0.954 | 2.183 |
| H20 | 0.692 | 2.097 | -3.429 | 0.461 | -0.659 | 2.538 |
| H21 | -1.556 | -1.278 | -1.388 | 0.779 | 2.371 | -4.387 |
| H22 | -1.401 | -2.839 | -0.620 | -1.803 | 1.628 | -0.606 |
| H23 | -2.994 | -1.796 | -0.333 | 0.234 | 0.249 | -0.265 |

Bond to hydrogen, length, relaxed length, force on H away from its neighbour:
C1–H13 1.136 1.078 -1.752
C1–H14 1.244 1.079 -3.404
C3–H15 0.859 1.086 15.387
C3–H16 1.379 1.089 -2.271
C5–H17 1.162 1.083 -1.999
C6–H18 1.400 1.079 -4.670
C7–H19 0.978 1.083 4.828
C7–H20 1.182 1.085 -2.360
C11–H21 0.982 1.089 4.821
C11–H22 1.184 1.088 -2.311
C11–H23 1.081 1.083 -0.303